# Geometry and vibrations of CS(=O)(=O)[C@@H]1CCN[C@](/N=C/[C@H]2CCC[C@@H](Cl)N2)(C(=O)O)CC1, C14H24ClN3O4S (calculated, isolated molecules, Å, at the energy minimum)

Harmonic vibrations (cm^-1): 11, 19, 40, 54, 57, 70, 90, 95, 121, 149, 166, 178, 193, 205, 218, 231, 252, 272, 288, 310, 318, 336, 345, 372, 376, 388, 405, 413, 441, 450, 462, 493, 508, 527, 538, 546, 588, 615, 657, 697, 713, 737, 749, 770, 799, 823, 829, 861, 867, 881, 889, 912, 928, 943, 961, 968, 968, 973, 1005, 1012, 1046, 1059, 1063, 1071, 1082, 1109, 1116, 1132, 1141, 1157, 1164, 1179, 1192, 1196, 1201, 1222, 1240, 1257, 1280, 1302, 1304, 1312, 1327, 1332, 1342, 1352, 1354, 1368, 1372, 1381, 1389, 1393, 1394, 1398, 1404, 1407, 1431, 1450, 1463, 1464, 1474, 1486, 1486, 1487, 1502, 1504, 1511, 1514, 1521, 1712, 1837, 3013, 3024, 3028, 3038, 3042, 3045, 3053, 3057, 3060, 3065, 3085, 3095, 3103, 3103, 3109, 3118, 3118, 3122, 3144, 3167, 3180, 3414, 3503, 3566
Zero-point energy: 247.6 kcal/mol
Entropy at 298.15 K (vibrations below 60 cm^-1 counted as 60): 661.4 J/(mol K)
Rotational constants (GHz): 0.373, 0.121, 0.107

47
CS(=O)(=O)[C@@H]1CCN[C@](/N=C/[C@H]2CCC[C@@H](Cl)N2)(C(=O)O)CC1
N -0.4673 -1.5224 -4.0823
H 0.5335 1.6543 -0.9882
C -0.2486 0.6880 3.0469
H 1.4548 -2.0362 -3.5793
H -3.3026 -2.7218 -2.7755
H -1.6375 -4.2076 -1.5960
H 0.2130 -4.0193 -3.2213
H 0.5587 4.6223 4.5502
H -2.4237 -1.2434 -4.6027
C -1.3480 -3.2258 -1.9699
C 1.2203 -0.0123 0.1221
C -0.0530 -0.5700 2.2112
Cl -2.2879 -0.1250 -2.5409
H -0.0153 -1.4203 2.8905
C 0.3488 2.2368 1.0705
H -1.0434 0.5213 3.7731
C 0.0977 -3.2536 -2.4522
C 0.7347 -0.8266 -2.0355
O 3.4304 0.5855 0.9158
C -1.8281 -1.5116 -3.7379
H -2.2372 -3.5688 -3.9006
C -0.6023 1.9162 2.2199
N 1.2201 -0.5615 1.4812
H 1.3914 4.0437 3.0844
H 1.3739 2.3351 1.4364
H 1.1330 2.9379 4.4795
H 0.0612 3.2019 0.6547
C 0.5005 -1.9168 -3.0576
H 0.6755 0.8591 3.6039
S -0.8637 3.3461 3.2681
N 0.9119 -1.0938 -0.8081
H -1.4469 -2.5198 -1.1448
O -1.6793 2.9323 4.3744
H 0.7734 -3.4862 -1.6323
C 0.7331 3.7663 3.9022
C 2.6597 0.5004 -0.1663
O 3.0201 0.8298 -1.2624
O -1.2926 4.4270 2.4273
H -0.7419 0.8110 -0.1463
H -0.1875 -0.6925 -4.5839
H 1.5176 -1.5245 1.3711
H -1.6103 1.7928 1.8073
C 0.2777 1.1854 -0.0401
C -2.2716 -2.8159 -3.1087
H 0.7914 0.1846 -2.4399
H -0.9059 -0.7349 1.5447
H 2.8623 0.2329 1.6372